# Calculated bond lengths and angles of COC(=O)c1cc2cccc(C(F)(F)F)c2[nH]1 (gas phase, atoms numbered as in the SMILES, hydrogens last)

bond	length (Å)
C1-O2	1.433
O2-C3	1.336
C3=O4	1.209
C3-C5	1.464
C5:C6	1.371
C6:C7	1.427
C7:C8	1.403
C8:C9	1.380
C9:C10	1.407
C10:C11	1.381
C11-C12	1.493
C12-F13	1.343
C12-F14	1.331
C12-F15	1.346
C11:C16	1.402
C16:N17	1.363
N17:C5	1.375
C16:C7	1.415
C1-H18	1.087
C1-H19	1.086
C1-H20	1.083
C6-H21	1.075
C8-H22	1.081
C9-H23	1.080
C10-H24	1.080
N17-H25	1.005

angle	value (degrees)
C1-O2-C3	114.2
O2-C3-O4	124.6
O2-C3-C5	112.3
O4-C3-C5	123.1
C3-C5-C6	131.9
C3-C5-N17	118.1
C6-C5-N17	110.0
C5-C6-C7	106.5
C6-C7-C8	133.7
C6-C7-C16	106.9
C8-C7-C16	119.4
C7-C8-C9	119.0
C8-C9-C10	121.1
C9-C10-C11	121.2